Interaction energies (computed, isolated molecules, molecules kept rigid in the shapes that they have in contact, zero with the same shapes far apart, from a machine-learned potential, ±0.1 kcal/mol)

O=c1cccc[nH]1 and c1ccc2ccccc2c1, C···C:

| distance (Å) | interaction energy (kcal/mol) |
| --- | --- |
| 2.81 | -3.3 |
| 3.01 | -6.6 |
| 3.21 | -7.3 |
| 3.41 | -6.8 |
| 3.61 | -6.0 |
| 3.91 | -4.5 |
| 4.21 | -3.3 |
| 4.71 | -2.0 |
| 5.21 | -1.2 |
| 6.21 | -0.5 |
| 7.21 | -0.2 |
| 9.21 | -0.1 |

C=C(C)/C=C/N and FC(F)F, C···C:

| distance (Å) | interaction energy (kcal/mol) |
| --- | --- |
| 2.92 | -2.2 |
| 3.12 | -4.1 |
| 3.32 | -4.5 |
| 3.52 | -4.3 |
| 3.72 | -3.8 |
| 4.02 | -3.0 |
| 4.32 | -2.3 |
| 4.82 | -1.5 |
| 5.32 | -1.0 |
| 6.32 | -0.5 |
| 7.32 | -0.3 |
| 9.32 | -0.1 |

CP(C)/C=C/P and S, P···S:

| distance (Å) | interaction energy (kcal/mol) |
| --- | --- |
| 3.53 | -1.9 |
| 3.73 | -3.1 |
| 3.93 | -3.4 |
| 4.13 | -3.2 |
| 4.33 | -2.9 |
| 4.63 | -2.2 |
| 4.93 | -1.7 |
| 5.43 | -1.0 |
| 5.93 | -0.6 |
| 6.93 | -0.2 |
| 7.93 | -0.1 |
| 9.93 | 0.0 |

O=CCC(=O)O and N, H···N:

| distance (Å) | interaction energy (kcal/mol) |
| --- | --- |
| 1.35 | -4.0 |
| 1.55 | -11.2 |
| 1.75 | -12.8 |
| 1.95 | -11.9 |
| 2.15 | -10.3 |
| 2.45 | -7.6 |
| 2.75 | -5.5 |
| 3.25 | -3.1 |
| 3.75 | -1.8 |
| 4.75 | -0.7 |
| 5.75 | -0.3 |
| 7.75 | -0.1 |